Computed interaction energies (isolated molecules, molecules kept rigid in the shapes that they have in contact, zero with the same shapes far apart, ±0.4 kJ/mol):

O/C=C/[SiH3] and OC=O, O···H:

distance (Å)  energy (kJ/mol)
1.47          -17.8
1.67          -38.4
1.87          -42.9
2.07          -40.5
2.27          -35.5
2.57          -27.4
2.87          -20.4
3.37          -12.3
3.87          -7.5
4.87          -3.2
5.87          -1.5
7.87          -0.5

C=CN(C)CC and CF, C···C:

distance (Å)  energy (kJ/mol)
3.15          -6.1
3.35          -12.5
3.55          -13.9
3.75          -13.2
3.95          -11.6
4.25          -9.0
4.55          -6.7
5.05          -4.2
5.55          -2.7
6.55          -1.3
7.55          -0.7
9.55          -0.3

NCC([SiH3])=S and CS, Si···S:

distance (Å)  energy (kJ/mol)
3.19          -13.6
3.39          -19.3
3.59          -20.6
3.79          -19.7
3.99          -17.7
4.29          -14.2
4.59          -11.0
5.09          -7.0
5.59          -4.3
6.59          -1.8
7.59          -0.9
9.59          -0.3

[SiH3]/C=C/C[SiH3] and F, C···H:

distance (Å)  energy (kJ/mol)
1.78          -5.3
1.98          -15.7
2.18          -18.0
2.38          -16.9
2.58          -14.5
2.88          -10.8
3.18          -7.8
3.68          -4.8
4.18          -3.1
5.18          -1.5
6.18          -0.7
8.18          -0.2

Cc1cccs1 and CN, S···H:

distance (Å)  energy (kJ/mol)
2.39          -7.7
2.59          -13.7
2.79          -15.1
2.99          -14.3
3.19          -12.7
3.49          -9.9
3.79          -7.5
4.29          -4.6
4.79          -2.9
5.79          -1.3
6.79          -0.7
8.79          -0.2

CC(C)=O and COC, C···O:

distance (Å)  energy (kJ/mol)
2.60          -8.7
2.80          -16.3
3.00          -18.1
3.20          -17.1
3.40          -15.1
3.70          -11.8
4.00          -8.9
4.50          -5.6
5.00          -3.6
6.00          -1.6
7.00          -0.9
9.00          -0.4